Isomers, calculated (isolated molecules, 298.15 K)

**C5H6N2S2 (±0.018 eV)**

isomer: relative enthalpy (eV)
- c1nsc2c1CNCS2: 0.190
- C=Cc1nc(CS)ns1: 0.181
- C1CSc2nnsc2C1: 0.522
- SCSc1ncccn1: 0.000

**C7H4N4O4 (±0.03 eV)**

- COC(=O)C#Cc1cc([N+](=O)[O-])nnn1: 1.679
- O=[N+]([O-])c1ccc2nc([N+](=O)[O-])[nH]c2c1: 0.000

**C11H11NO3S (±0.03 eV)**

- C#Cc1cccc(S(=O)(=O)NCC(C)=O)c1: 1.601
- C=CCOC(=S)Cc1ccc([N+](=O)[O-])cc1: 3.301
- C#CCNS(=O)(=O)c1cccc(C(C)=O)c1: 1.754
- CS(=O)(=O)c1ccc2ccc(CO)cc2n1: 0.000

**C6H9ClN2 (±0.008 eV)**

- CN(/C=C\C#N)CCCl: 0.007
- CN(/C=C/C#N)CCCl: 0.000

**C7H10OS (±0.008 eV)**

- C=C[C@@H](C)S/C=C/C=O: 0.000
- C=C[C@@H](C)S/C=C\C=O: 0.079

**C16H26N2O4Si (±0.014 eV)**

- CO[C@@H]1OO[C@@H]2CCCC[C@@]12[Si](C)(C)C[C@H](O)c1ccnnc1: 0.367
- CO[C@@H]1OO[C@@H]2CCCC[C@]12[Si](C)(C)C[C@H](O)c1ccnnc1: 0.039
- CO[C@@H]1OO[C@@H]2CCCC[C@@]12[Si](C)(C)C[C@@H](O)c1ccnnc1: 0.396
- CO[C@@H]1OO[C@H]2CCCC[C@@]12[Si](C)(C)C[C@H](O)c1ccnnc1: 0.000

**C8H11ClO (±0.009 eV)**

- CO/C=C/C=C\C=C\CCl: 0.054
- CO/C=C/C=C/C=C/CCl: 0.000
- CO/C=C/C=C\C=C/CCl: 0.119
- CO/C=C/C=C/C=C\CCl: 0.060

**C4H6N2O4 (±0.009 eV)**

- N[C@@H](O)/C=C\C(=O)[N+](=O)[O-]: 0.040
- N[C@@H](O)/C=C/C(=O)[N+](=O)[O-]: 0.000